Heats of reaction, calculated (gas phase, 298.15 K, ±0.04 eV):

| reaction | heat of reaction (eV) | Gibbs energy of reaction (eV) |
| --- | --- | --- |
| O=C1CCC(c2ccc(Cl)cc2)N1 + chlorine (ClCl) → O=C1CC(Cl)C(c2ccc(Cl)cc2)N1 + hydrogen chloride (Cl) | -1.270 | -1.240 |
| O=C1CCC(c2ccc(Cl)cc2)N1 + nitric acid (O[N+](=O)[O-]) → O=C1CCC(c2ccc(Cl)c([N+](=O)[O-])c2)N1 + water (O) | -0.991 | -0.927 |